Length of the C-C bond by substituent (calculated, gas phase)

substituent	molecule	length of the C-C bond (Å)
methoxycarbonyl	COC(=O)c1cccc(NC(=O)CCl)c1	1.522
methylthio	CSc1cccc(NC(=O)CCl)c1	1.523
ethynyl	C#Cc1cccc(NC(=O)CCl)c1	1.522
acetamido	CC(=O)Nc1cccc(NC(=O)CCl)c1	1.522
ethyl	CCc1cccc(NC(=O)CCl)c1	1.523
methylsulfonyl	CS(=O)(=O)c1cccc(NC(=O)CCl)c1	1.522
fluoro	O=C(CCl)Nc1cccc(F)c1	1.522
tert-butyl	CC(C)(C)c1cccc(NC(=O)CCl)c1	1.523